# Calculated bond strengths (isolated molecules, 298.15 K, ±2 kJ/mol)

## CCc1cc(C(C)=O)ccn1

bond: radicals formed, bond dissociation enthalpy (kJ/mol)
C-H: CCc1cc(C(C)=O)[c]cn1 + hydrogen atom ([H]), 471.9
C-H: CCc1[c]c(C(C)=O)ccn1 + hydrogen atom ([H]), 468.5
C-H: CCc1cc(C(C)=O)c[c]n1 + hydrogen atom ([H]), 448.1
C-H: [CH2]Cc1cc(C(C)=O)ccn1 + hydrogen atom ([H]), 427.7
C-C: ethyl radical ([CH2]C) + CC(=O)c1c[c]ncc1, 415.7
C-H: [CH2]C(=O)c1ccnc(CC)c1 + hydrogen atom ([H]), 403.8
C-C: CCc1c[c]ccn1 + acetyl radical (C[C]=O), 401.3
C-H: C[CH]c1cc(C(C)=O)ccn1 + hydrogen atom ([H]), 365.7
C-C: CCc1cc([C]=O)ccn1 + methyl radical ([CH3]), 359.4
C-C: methyl radical ([CH3]) + [CH2]c1cc(C(C)=O)ccn1, 330.7

## Nc1ccc(S)cn1

C-H: Nc1c[c]c(S)cn1 + hydrogen atom ([H]), 472.3
C-H: Nc1[c]cc(S)cn1 + hydrogen atom ([H]), 471.4
C-H: Nc1ccc(S)[c]n1 + hydrogen atom ([H]), 452.5
C-N: amino radical ([NH2]) + Sc1cc[c]nc1, 442.2
N-H: [NH]c1ccc(S)cn1 + hydrogen atom ([H]), 389.2
C-S: Nc1cc[c]cn1 + sulfanyl radical ([SH]), 372.5
S-H: Nc1ccc([S])cn1 + hydrogen atom ([H]), 321.4

## Cc1ccc(C=[N+](C)[O-])cc1

C-C: Cc1cc[c]cc1 + [CH]=[N+](C)[O-], 517.5
C-H: Cc1ccc([C]=[N+](C)[O-])cc1 + hydrogen atom ([H]), 472.5
C-H: Cc1c[c]c(C=[N+](C)[O-])cc1 + hydrogen atom ([H]), 470.3
C-H: Cc1[c]cc(C=[N+](C)[O-])cc1 + hydrogen atom ([H]), 470.2
C-C: methyl radical ([CH3]) + C[N+]([O-])=Cc1cc[c]cc1, 432.9
C-H: [CH2][N+]([O-])=Cc1ccc(C)cc1 + hydrogen atom ([H]), 387.2
C-H: [CH2]c1ccc(C=[N+](C)[O-])cc1 + hydrogen atom ([H]), 364.2

## O=C(O)CNC(F)F

C-F: O=C(O)CN[CH]F + fluorine atom ([F]), 505.7
O-H: [O]C(=O)CNC(F)F + hydrogen atom ([H]), 466.3
C-O: O=[C]CNC(F)F + hydroxyl radical ([OH]), 460.4
N-H: O=C(O)C[N]C(F)F + hydrogen atom ([H]), 441.0
C-H: O=C(O)CN[C](F)F + hydrogen atom ([H]), 421.8
C-N: [NH]CC(=O)O + F[CH]F, 401.3
C-C: O=[C]O + [CH2]NC(F)F, 364.3
C-N: [CH2]C(=O)O + [NH]C(F)F, 357.7
C-H: O=C(O)[CH]NC(F)F + hydrogen atom ([H]), 351.7

## COC(=O)CC(C)C(F)(F)F

C-F: COC(=O)CC(C)[C](F)F + fluorine atom ([F]), 535.6
C-H: [CH2]C(CC(=O)OC)C(F)(F)F + hydrogen atom ([H]), 431.6
C-O: methoxy radical (C[O]) + CC(C[C]=O)C(F)(F)F, 423.5
C-H: COC(=O)C[C](C)C(F)(F)F + hydrogen atom ([H]), 421.7
C-C: C[CH]CC(=O)OC + F[C](F)F, 420.1
C-H: [CH2]OC(=O)CC(C)C(F)(F)F + hydrogen atom ([H]), 417.1
C-H: COC(=O)[CH]C(C)C(F)(F)F + hydrogen atom ([H]), 400.5
C-C: CO[C]=O + [CH2]C(C)C(F)(F)F, 396.1
C-C: COC(=O)C[CH]C(F)(F)F + methyl radical ([CH3]), 385.2
C-O: methyl radical ([CH3]) + CC(CC([O])=O)C(F)(F)F, 372.0
C-C: [CH2]C(=O)OC + C[CH]C(F)(F)F, 363.7

## O=C(O)c1ccc(C2CC2)nc1

C-H: O=C(O)c1[c]cc(C2CC2)nc1 + hydrogen atom ([H]), 478.2
C-H: O=C(O)c1c[c]c(C2CC2)nc1 + hydrogen atom ([H]), 474.3
C-C: O=C(O)c1cc[c]nc1 + [CH]1CC1, 468.4
O-H: [O]C(=O)c1ccc(C2CC2)nc1 + hydrogen atom ([H]), 460.7
C-O: O=[C]c1ccc(C2CC2)nc1 + hydroxyl radical ([OH]), 458.8
C-H: O=C(O)c1ccc(C2[CH]C2)nc1 + hydrogen atom ([H]), 456.2
C-C: O=[C]O + [c]1ccc(C2CC2)nc1, 451.5
C-H: O=C(O)c1[c]nc(C2CC2)cc1 + hydrogen atom ([H]), 451.5
C-H: O=C(O)c1ccc([C]2CC2)nc1 + hydrogen atom ([H]), 421.7

## CC(C)(C)c1nc(-c2ccccc2)c[nH]1

C-C: CC(C)(C)c1n[c]c[nH]1 + phenyl radical ([c]1ccccc1), 523.7
C-H: CC(C)(C)c1nc(-c2ccccc2)[c][nH]1 + hydrogen atom ([H]), 500.8
C-H: CC(C)(C)c1nc(-c2cc[c]cc2)c[nH]1 + hydrogen atom ([H]), 472.0
C-H: CC(C)(C)c1nc(-c2c[c]ccc2)c[nH]1 + hydrogen atom ([H]), 470.0
C-H: CC(C)(C)c1nc(-c2[c]cccc2)c[nH]1 + hydrogen atom ([H]), 468.6
C-C: tert-butyl radical (C[C](C)C) + [c]1nc(-c2ccccc2)c[nH]1, 446.8
C-H: [CH2]C(C)(C)c1nc(-c2ccccc2)c[nH]1 + hydrogen atom ([H]), 426.2
N-H: CC(C)(C)C1=NC(c2ccccc2)=C[N]1 + hydrogen atom ([H]), 368.6
C-C: methyl radical ([CH3]) + C[C](C)c1nc(-c2ccccc2)c[nH]1, 316.0

## C=CCC(=C)COC=C

C-H: [CH]=COCC(=C)CC=C + hydrogen atom ([H]), 474.0
C-H: [CH]=C(CC=C)COC=C + hydrogen atom ([H]), 469.1
C-H: [CH]=CCC(=C)COC=C + hydrogen atom ([H]), 466.7
C-H: C=[C]OCC(=C)CC=C + hydrogen atom ([H]), 463.0
C-H: C=[C]CC(=C)COC=C + hydrogen atom ([H]), 452.6
C-O: C=CCC(=C)C[O] + vinyl radical ([CH]=C), 422.1
C-C: C=[C]CC=C + [CH2]OC=C, 408.8
C-C: vinyl radical ([CH]=C) + [CH2]C(=C)COC=C, 368.1
C-C: allyl radical ([CH2]C=C) + C=[C]COC=C, 360.5
C-H: C=CCC(=C)[CH]OC=C + hydrogen atom ([H]), 354.5
C-H: C=C[CH]C(=C)COC=C + hydrogen atom ([H]), 331.8
C-O: [CH2]C(=C)CC=C + C=C[O], 219.4